# Computed effects of one substituent (isolated molecules, 298.15 K, ±2 kJ/mol)

## Bond dissociation enthalpy

substituent	molecule	product	bond dissociation enthalpy (kJ/mol)
phenoxy	CP(C)(=O)c1cccc(Oc2ccccc2)c1	CP(C)(=O)c1[c]c(Oc2ccccc2)ccc1 + [H]	469
propargyl	C#CCc1cccc(P(C)(C)=O)c1	C#CCc1[c]c(P(C)(C)=O)ccc1 + [H]	467
dimethylphosphino	CP(C)c1cccc(P(C)(C)=O)c1	CP(C)c1[c]c(P(C)(C)=O)ccc1 + [H]	462
4-methylphenyl	Cc1ccc(-c2cccc(P(C)(C)=O)c2)cc1	Cc1ccc(-c2[c]c(P(C)(C)=O)ccc2)cc1 + [H]	465
4-methoxyphenyl	COc1ccc(-c2cccc(P(C)(C)=O)c2)cc1	COc1ccc(-c2[c]c(P(C)(C)=O)ccc2)cc1 + [H]	465
hydroxy	CP(C)(=O)c1cccc(O)c1	CP(C)(=O)c1[c]c(O)ccc1 + [H]	473
methyl	Cc1cccc(P(C)(C)=O)c1	Cc1[c]c(P(C)(C)=O)ccc1 + [H]	466
carboxymethyl	CP(C)(=O)c1cccc(CC(=O)O)c1	CP(C)(=O)c1[c]c(CC(=O)O)ccc1 + [H]	467
acetamido	CC(=O)Nc1cccc(P(C)(C)=O)c1	CC(=O)Nc1[c]c(P(C)(C)=O)ccc1 + [H]	467
oxiranyl	CP(C)(=O)c1cccc(C2CO2)c1	CP(C)(=O)c1[c]c(C2CO2)ccc1 + [H]	469
difluoromethyl	CP(C)(=O)c1cccc(C(F)F)c1	CP(C)(=O)c1[c]c(C(F)F)ccc1 + [H]	469
fluoromethyl	CP(C)(=O)c1cccc(CF)c1	CP(C)(=O)c1[c]c(CF)ccc1 + [H]	468
2-thienyl	CP(C)(=O)c1cccc(-c2cccs2)c1	CP(C)(=O)c1[c]c(-c2cccs2)ccc1 + [H]	466
nitro	CP(C)(=O)c1cccc([N+](=O)[O-])c1	CP(C)(=O)c1[c]c([N+](=O)[O-])ccc1 + [H]	477
trifluoromethoxy	CP(C)(=O)c1cccc(OC(F)(F)F)c1	CP(C)(=O)c1[c]c(OC(F)(F)F)ccc1 + [H]	472
4-aminophenyl	CP(C)(=O)c1cccc(-c2ccc(N)cc2)c1	CP(C)(=O)c1[c]c(-c2ccc(N)cc2)ccc1 + [H]	465
vinyl	C=Cc1cccc(P(C)(C)=O)c1	C=Cc1[c]c(P(C)(C)=O)ccc1 + [H]	465
cyclobutyl	CP(C)(=O)c1cccc(C2CCC2)c1	CP(C)(=O)c1[c]c(C2CCC2)ccc1 + [H]	465
methylthio	CSc1cccc(P(C)(C)=O)c1	CSc1[c]c(P(C)(C)=O)ccc1 + [H]	467
silyl	CP(C)(=O)c1cccc([SiH3])c1	CP(C)(=O)c1[c]c([SiH3])ccc1 + [H]	460

substituent	molecule	product	bond dissociation enthalpy (kJ/mol)
mercapto	O=C(CC1CC1)OCS	O=C(CC1CC1)O[CH]S + [H]	405
hydroxy	O=C(CC1CC1)OCO	O=C(CC1CC1)O[CH]O + [H]	410
acetamido	CC(=O)NCOC(=O)CC1CC1	CC(=O)N[CH]OC(=O)CC1CC1 + [H]	410
phenyl	O=C(CC1CC1)OCc1ccccc1	O=C(CC1CC1)O[CH]c1ccccc1 + [H]	361
methoxycarbonyl	COC(=O)COC(=O)CC1CC1	COC(=O)[CH]OC(=O)CC1CC1 + [H]	390
4-methylphenyl	Cc1ccc(COC(=O)CC2CC2)cc1	Cc1ccc([CH]OC(=O)CC2CC2)cc1 + [H]	362
methyl	CCOC(=O)CC1CC1	C[CH]OC(=O)CC1CC1 + [H]	409
ethyl	CCCOC(=O)CC1CC1	CC[CH]OC(=O)CC1CC1 + [H]	410
hydroxymethyl	O=C(CC1CC1)OCCO	O=C(CC1CC1)O[CH]CO + [H]	420
trifluoromethyl	O=C(CC1CC1)OCC(F)(F)F	O=C(CC1CC1)O[CH]C(F)(F)F + [H]	417
methylthio	CSCOC(=O)CC1CC1	CS[CH]OC(=O)CC1CC1 + [H]	397
aminomethyl	NCCOC(=O)CC1CC1	NC[CH]OC(=O)CC1CC1 + [H]	411
formyl	O=CCOC(=O)CC1CC1	O=C[CH]OC(=O)CC1CC1 + [H]	371
tert-butyl	CC(C)(C)COC(=O)CC1CC1	CC(C)(C)[CH]OC(=O)CC1CC1 + [H]	413
fluoro	O=C(CC1CC1)OCF	O=C(CC1CC1)O[CH]F + [H]	425
amino	NCOC(=O)CC1CC1	N[CH]OC(=O)CC1CC1 + [H]	405
cyclopropyl	O=C(CC1CC1)OCC1CC1	O=C(CC1CC1)O[CH]C1CC1 + [H]	403
methylsulfonyl	CS(=O)(=O)COC(=O)CC1CC1	CS(=O)(=O)[CH]OC(=O)CC1CC1 + [H]	417
ethynyl	C#CCOC(=O)CC1CC1	C#C[CH]OC(=O)CC1CC1 + [H]	365
carbamoyl	NC(=O)COC(=O)CC1CC1	NC(=O)[CH]OC(=O)CC1CC1 + [H]	390

## Proton affinity

substituent	molecule	product	proton affinity (kJ/mol)
vinyl	C=CCOOC	C=CCO[OH+]C	778
phenyl	COOCc1ccccc1	C[OH+]OCc1ccccc1	790
isopropenyl	C=C(C)COOC	C=C(C)CO[OH+]C	788
4-chlorophenyl	COOCc1ccc(Cl)cc1	C[OH+]OCc1ccc(Cl)cc1	778
4-pyridyl	COOCc1ccncc1	C[OH+]OCc1ccncc1	762
methoxy	COCOOC	COCO[OH+]C	775
fluoro	COOCF	C[OH+]OCF	723
hydroxymethyl	COOCCO	C[OH+]OCCO	828
allyl	C=CCCOOC	C=CCCO[OH+]C	804
bromo	COOCBr	C[OH+]OCBr	737
4-methoxyphenyl	COOCc1ccc(OC)cc1	COc1ccc(CO[OH+]C)cc1	805
methyl	CCOOC	CCO[OH+]C	765
propynyl	CC#CCOOC	CC#CCO[OH+]C	784
4-(trifluoromethyl)phenyl	COOCc1ccc(C(F)(F)F)cc1	C[OH+]OCc1ccc(C(F)(F)F)cc1	766
propargyl	C#CCCOOC	C#CCCO[OH+]C	799
chloromethyl	COOCCCl	C[OH+]OCCCl	781
tert-butyl	COOCC(C)(C)C	C[OH+]OCC(C)(C)C	772
ethynyl	C#CCOOC	C#CCO[OH+]C	762
benzyl	COOCCc1ccccc1	C[OH+]OCCc1ccccc1	819
H	COOC	CO[OH+]C	753